Relaxed molecules: calculated positions (Å); atoms in the order of the SMILES, hydrogens last

C#C[C@@H](Br)CCC#N:

{"atoms": ["C", "C", "C", "Br", "C", "C", "C", "N", "H", "H", "H", "H", "H", "H"],
 "positions": [[-1.36, 2.9, -0.1], [-0.91, 1.81, -0.35], [-0.37, 0.49, -0.6], [0.67, 0.53, -2.27], [0.5, 0.0, 0.55], [1.01, -1.43, 0.36], [-0.09, -2.38, 0.21], [-0.99, -3.09, 0.09], [-1.76, 3.86, 0.11], [-1.18, -0.22, -0.81], [-0.11, 0.05, 1.45], [1.34, 0.68, 0.67], [1.61, -1.72, 1.22], [1.65, -1.49, -0.52]]}

Bonds of each atom but hydrogen, with their lengths:
C1: C2 1.21, H9 1.06
C2: C1 1.21, C3 1.45
C3: C2 1.45, Br4 1.97, C5 1.52, H10 1.10
Br4: C3 1.97
C5: C3 1.52, C6 1.53, H11 1.09, H12 1.09
C6: C5 1.53, C7 1.46, H13 1.09, H14 1.09
C7: C6 1.46, N8 1.15
N8: C7 1.15

Angles: C1–C2–C3 178°, C2–C3–Br4 109°, C2–C3–C5 112°, Br4–C3–C5 110°, C3–C5–C6 113°, C5–C6–C7 112°, C6–C7–N8 177°

C3 [C@@H]: H10, Br4, C5 clockwise seen from C2

CSC(=O)CCl:

{"atoms": ["C", "S", "C", "O", "C", "Cl", "H", "H", "H", "H", "H"],
 "positions": [[0.64, -1.81, -0.91], [0.83, -0.03, -0.87], [-0.24, 0.32, 0.49], [-0.82, -0.53, 1.13], [-0.38, 1.8, 0.78], [-1.76, 2.44, -0.14], [-0.4, -2.07, -1.09], [0.97, -2.24, 0.03], [1.26, -2.17, -1.72], [-0.59, 1.94, 1.83], [0.5, 2.36, 0.48]]}

Bonds of each atom but hydrogen, with their lengths:
C1: S2 1.79, H7 1.09, H8 1.09, H9 1.08
S2: C1 1.79, C3 1.77
C3: S2 1.77, O4 1.21, C5 1.51
O4: C3 1.21
C5: C3 1.51, Cl6 1.78, H10 1.08, H11 1.09
Cl6: C5 1.78

Angles: C1–S2–C3 99°, S2–C3–O4 124°, S2–C3–C5 113°, O4–C3–C5 123°, C3–C5–Cl6 109°

C[S@@](=O)[C@@H]1C(=O)N[C@H]1S(C)(=O)=O:

{"atoms": ["C", "S", "O", "C", "C", "O", "N", "C", "S", "C", "O", "O", "H", "H", "H", "H", "H", "H", "H", "H", "H"],
 "positions": [[0.14, 1.27, -2.54], [-0.51, 1.93, -1.0], [-1.87, 1.36, -0.81], [0.52, 0.97, 0.14], [1.97, 0.59, -0.24], [2.98, 1.19, -0.46], [1.63, -0.74, -0.28], [0.24, -0.55, 0.11], [-0.14, -1.29, 1.7], [-1.87, -1.02, 1.82], [0.13, -2.69, 1.56], [0.53, -0.53, 2.72], [0.06, 0.19, -2.55], [1.17, 1.6, -2.65], [-0.48, 1.7, -3.32], [0.43, 1.42, 1.13], [2.19, -1.58, -0.3], [-0.5, -0.89, -0.61], [-2.15, -1.35, 2.82], [-2.08, 0.04, 1.69], [-2.38, -1.61, 1.06]]}

Bonds of each atom but hydrogen, with their lengths:
C1: S2 1.80, H13 1.08, H14 1.09, H15 1.09
S2: C1 1.80, O3 1.49, C4 1.81
O3: S2 1.49
C4: S2 1.81, C5 1.55, C8 1.55, H16 1.09
C5: C4 1.55, O6 1.20, N7 1.37
O6: C5 1.20
N7: C5 1.37, C8 1.46, H17 1.01
C8: C4 1.55, N7 1.46, S9 1.79, H18 1.09
S9: C8 1.79, C10 1.76, O11 1.43, O12 1.44
C10: S9 1.76, H19 1.09, H20 1.09, H21 1.09
O11: S9 1.43
O12: S9 1.44

Angles: C1–S2–O3 107°, C1–S2–C4 98°, O3–S2–C4 104°, S2–C4–C5 121°, S2–C4–C8 114°, C5–C4–C8 86°, C4–C5–O6 136°, C4–C5–N7 91°, O6–C5–N7 134°, C5–N7–C8 96°, C4–C8–N7 88°, C4–C8–S9 115°, N7–C8–S9 113°, C8–S9–C10 102°, C8–S9–O11 106°, C8–S9–O12 108°, C10–S9–O11 110°, C10–S9–O12 109°, O11–S9–O12 120°

N#CCCC(=C=O)c1ccccc1:

{"atoms": ["N", "C", "C", "C", "C", "C", "O", "C", "C", "C", "C", "C", "C", "H", "H", "H", "H", "H", "H", "H", "H", "H"],
 "positions": [[-0.67, -3.58, -3.24], [-0.85, -2.7, -2.51], [-1.05, -1.57, -1.61], [-0.16, -0.38, -2.0], [-0.31, 0.76, -1.03], [-0.91, 1.86, -1.46], [-1.42, 2.83, -1.84], [0.17, 0.69, 0.37], [1.05, -0.32, 0.76], [1.51, -0.39, 2.07], [1.11, 0.55, 3.01], [0.23, 1.56, 2.63], [-0.24, 1.63, 1.32], [-2.1, -1.28, -1.64], [-0.83, -1.89, -0.59], [0.88, -0.7, -2.05], [-0.43, -0.05, -3.01], [1.39, -1.06, 0.04], [2.19, -1.18, 2.35], [1.47, 0.49, 4.03], [-0.1, 2.3, 3.35], [-0.93, 2.41, 1.05]]}

Bonds of each atom but hydrogen, with their lengths:
N1: C2 1.16
C2: N1 1.16, C3 1.46
C3: C2 1.46, C4 1.54, H14 1.09, H15 1.09
C4: C3 1.54, C5 1.50, H16 1.09, H17 1.10
C5: C4 1.50, C6 1.32, C8 1.48
C6: C5 1.32, O7 1.16
O7: C6 1.16
C8: C5 1.48, C9 1.40, C13 1.40
C9: C8 1.40, C10 1.39, H18 1.09
C10: C9 1.39, C11 1.39, H19 1.08
C11: C10 1.39, C12 1.39, H20 1.08
C12: C11 1.39, C13 1.39, H21 1.08
C13: C8 1.40, C12 1.39, H22 1.08

Angles: N1–C2–C3 178°, C2–C3–C4 111°, C3–C4–C5 111°, C4–C5–C6 118°, C4–C5–C8 123°, C6–C5–C8 120°, C5–C6–O7 179°, C5–C8–C9 120°, C5–C8–C13 121°, C9–C8–C13 119°, C8–C9–C10 121°, C9–C10–C11 121°, C10–C11–C12 119°, C11–C12–C13 120°, C8–C13–C12 120°

CC#CC(=O)CCC(=O)[S@@](C)=O:

{"atoms": ["C", "C", "C", "C", "O", "C", "C", "C", "O", "S", "C", "O", "H", "H", "H", "H", "H", "H", "H", "H", "H", "H"],
 "positions": [[-2.78, 2.65, 2.95], [-1.88, 1.81, 2.17], [-1.12, 1.14, 1.52], [-0.24, 0.3, 0.73], [0.86, 0.66, 0.39], [-0.8, -1.05, 0.34], [0.21, -1.86, -0.45], [0.49, -1.2, -1.78], [-0.25, -0.47, -2.38], [2.12, -1.66, -2.54], [2.77, 0.01, -2.34], [2.83, -2.55, -1.59], [-2.22, 3.32, 3.6], [-3.4, 3.25, 2.29], [-3.44, 2.04, 3.57], [-1.71, -0.89, -0.22], [-1.09, -1.58, 1.26], [-0.17, -2.86, -0.67], [1.15, -1.99, 0.07], [2.14, 0.68, -2.91], [2.76, 0.26, -1.28], [3.78, -0.01, -2.73]]}

Bonds of each atom but hydrogen, with their lengths:
C1: C2 1.46, H13 1.09, H14 1.09, H15 1.09
C2: C1 1.46, C3 1.20
C3: C2 1.20, C4 1.45
C4: C3 1.45, O5 1.21, C6 1.51
O5: C4 1.21
C6: C4 1.51, C7 1.52, H16 1.08, H17 1.10
C7: C6 1.52, C8 1.51, H18 1.09, H19 1.08
C8: C7 1.51, O9 1.20, S10 1.86
O9: C8 1.20
S10: C8 1.86, C11 1.80, O12 1.48
C11: S10 1.80, H20 1.08, H21 1.09, H22 1.08
O12: S10 1.48

Angles: C1–C2–C3 179°, C2–C3–C4 178°, C3–C4–O5 122°, C3–C4–C6 116°, O5–C4–C6 122°, C4–C6–C7 111°, C6–C7–C8 110°, C7–C8–O9 126°, C7–C8–S10 115°, O9–C8–S10 119°, C8–S10–C11 92°, C8–S10–O12 108°, C11–S10–O12 108°

C=CC1=C[C@@H](C(F)(F)F)C1:

{"atoms": ["C", "C", "C", "C", "C", "C", "F", "F", "F", "C", "H", "H", "H", "H", "H", "H", "H"],
 "positions": [[0.44, -2.06, -2.15], [0.66, -1.92, -0.84], [0.15, -0.81, -0.08], [0.21, -0.44, 1.22], [-0.63, 0.79, 1.01], [0.03, 2.11, 1.29], [0.24, 2.28, 2.6], [-0.74, 3.14, 0.88], [1.21, 2.24, 0.68], [-0.69, 0.38, -0.49], [-0.15, -1.33, -2.7], [0.83, -2.9, -2.71], [1.25, -2.66, -0.31], [0.67, -0.86, 2.1], [-1.6, 0.8, 1.52], [-0.2, 1.09, -1.17], [-1.69, 0.16, -0.86]]}

Bonds of each atom but hydrogen, with their lengths:
C1: C2 1.34, H11 1.09, H12 1.08
C2: C1 1.34, C3 1.44, H13 1.08
C3: C2 1.44, C4 1.35, C10 1.51
C4: C3 1.35, C5 1.50, H14 1.08
C5: C4 1.50, C6 1.50, C10 1.56, H15 1.10
C6: C5 1.50, F7 1.34, F8 1.35, F9 1.33
F7: C6 1.34
F8: C6 1.35
F9: C6 1.33
C10: C3 1.51, C5 1.56, H16 1.10, H17 1.09

Angles: C1–C2–C3 123°, C2–C3–C4 135°, C2–C3–C10 131°, C4–C3–C10 94°, C3–C4–C5 94°, C4–C5–C6 117°, C4–C5–C10 87°, C6–C5–C10 115°, C5–C6–F7 111°, C5–C6–F8 111°, C5–C6–F9 113°, F7–C6–F8 107°, F7–C6–F9 107°, F8–C6–F9 107°, C3–C10–C5 86°

C5 [C@@H]: H15, C6, C10 clockwise seen from C4